A distorted molecule: computed forces (eV/Å, ±0.009) and positions (Å); atoms in the order of the SMILES, hydrogens last

## FC(F)(F)c1cc(-c2ccco2)n[nH]1

Energy above the relaxed shape: 0.174 eV

atom Fx Fy Fz x y z
F1 -0.006 0.003 -0.005 0.675 1.151 3.921
C2 0.002 0.006 0.008 -0.528 1.096 3.346
F3 0.005 -0.005 -0.005 -0.986 2.346 3.276
F4 0.003 0.003 -0.003 -1.338 0.413 4.170
C5 0.017 0.049 0.038 -0.480 0.440 2.012
C6 1.728 2.165 -0.417 0.201 0.764 0.864
C7 0.023 0.028 -0.058 -0.164 -0.251 -0.046
C8 0.002 -0.013 -0.030 0.268 -0.403 -1.419
C9 -0.011 -0.014 0.018 -0.005 -1.318 -2.387
C10 0.014 0.034 0.017 0.740 -0.910 -3.537
C11 0.000 -0.015 -0.022 1.403 0.216 -3.177
O12 0.000 0.007 0.002 1.129 0.543 -1.886
N13 0.023 0.027 0.022 -1.007 -1.128 0.504
N14 0.008 -0.016 -0.026 -1.182 -0.685 1.753
H15 -1.800 -2.269 0.455 0.926 1.679 0.683
H16 0.007 0.015 -0.003 -0.653 -2.169 -2.282
H17 0.000 -0.008 -0.006 0.775 -1.387 -4.499
H18 -0.010 -0.007 0.008 2.077 0.874 -3.693
H19 -0.003 0.008 0.004 -1.781 -1.187 2.383